# Conformers, calculated (isolated molecules, atoms numbered as in the SMILES, hydrogens last, from a machine-learned potential, ±0.004 eV)

## CP(C)(=O)/C=C\CO

conformer: shape | energy above the lowest (eV)
1: C1-P2-C5-C6 92°; C5-C6-C7-O8 -19°; C6-C7-O8-H19 66°; hydrogen bond O8-H···O4 1.79 Å | 0.000
2: C1-P2-C5-C6 126°; C5-C6-C7-O8 148°; C6-C7-O8-H19 -175° | 0.223

## CP(C)/C=C\C1CCC1

1: C1-P2-C4-C5 133°; C4-C5-C6-C7 129° | 0.000
2: C1-P2-C4-C5 -132°; C4-C5-C6-C7 130° | 0.049
3: C1-P2-C4-C5 -133°; C4-C5-C6-C7 -127° | 0.049
4: C1-P2-C4-C5 115°; C4-C5-C6-C7 -51° | 0.124

## CP(C)/C=C/C=O

1: C1-P2-C4-C5 23°; C4-C5-C6-O7 179° | 0.000
2: C1-P2-C4-C5 -130°; C4-C5-C6-O7 0° | 0.135
3: C1-P2-C4-C5 50°; C4-C5-C6-O7 -180° | 0.163

## CP(C)/C=C/CN

1: C1-P2-C4-C5 -131°; C4-C5-C6-N7 0°; C5-C6-N7-H18 -59° | 0.000
2: C1-P2-C4-C5 132°; C4-C5-C6-N7 119°; C5-C6-N7-H18 -54° | 0.014
3: C1-P2-C4-C5 129°; C4-C5-C6-N7 -5°; C5-C6-N7-H18 176° | 0.016
4: C1-P2-C4-C5 132°; C4-C5-C6-N7 125°; C5-C6-N7-H18 175° | 0.020
5: C1-P2-C4-C5 172°; C4-C5-C6-N7 121°; C5-C6-N7-H18 175° | 0.092

## CP(C)/C=C\Cl

1: C1-P2-C4-C5 175° | 0.000
2: C1-P2-C4-C5 52° | 0.125

## CP(C)/C=C/S(C)(=O)=O

1: C1-P2-C4-C5 -23°; C4-C5-S6-C7 112° | 0.000
2: C1-P2-C4-C5 125°; C4-C5-S6-C7 115° | 0.017
3: C1-P2-C4-C5 -121°; C4-C5-S6-C7 116° | 0.055
4: C1-P2-C4-C5 -130°; C4-C5-S6-C7 113° | 0.057
5: C1-P2-C4-C5 -180°; C4-C5-S6-C7 -115° | 0.075